Bonds broken and formed, calculated (isolated molecules, 298.15 K, bond dissociation enthalpies in kcal/mol, ±0.5 kcal/mol)

CC(C)c1cccc(Br)c1 + chloromethane, CCl → ethane, CC + CC(Cl)c1cccc(Br)c1: ΔH -1.6 kcal/mol
  broken: C-C in CC(C)c1cccc(Br)c1 76.9, C-Cl in chloromethane, CCl 83.6
  formed: C-C in ethane, CC 90.0, C-Cl in CC(Cl)c1cccc(Br)c1 72.1